# Proton affinities, calculated (isolated molecules, 298.15 K, from a machine-learned potential, ±0.5 kcal/mol)

## C#Cc1ncccc1N

ion formed: atom, proton affinity (kcal/mol)
C#Cc1[nH+]cccc1N: N, 228.4
C#Cc1ncccc1[NH3+]: N, 205.4

## O=CCC(=S)OCC1CC1

O=CCC(=[SH+])OCC1CC1: S, 207.4
[OH+]=CCC(=S)OCC1CC1: O, 196.1

## OOCCCF

O[OH+]CCCF: O, 186.3
[OH2+]OCCCF: O, 184.3

## C#CC1CCCC([N+](=O)[O-])O1

C#CC1CCCC([N+](=O)[O-])[OH+]1: O, 186.1

## O=[N+]([O-])c1coc([N+](=O)[O-])n1

O=[N+]([O-])c1coc([N+](=O)[O-])[nH+]1: N, 179.9

## C=CCNC(=O)COC(C)=O

C=CCNC(=[OH+])COC(C)=O: O, 217.6

## FC(F)(F)CNCC1CC1

FC(F)(F)C[NH2+]CC1CC1: N, 216.3